**Calculated bonds broken and formed (gas phase, 298.15 K, bond dissociation enthalpies in kJ/mol, ±2 kJ/mol)**

FC(S)Cc1ccncc1 + water (O) -> OC(S)Cc1ccncc1 + hydrogen fluoride (F): ΔH -5.4 kJ/mol
  broken: C-F in FC(S)Cc1ccncc1 450.4, O-H in water (O) 496.4
  formed: C-O in OC(S)Cc1ccncc1 381.9, F-H in hydrogen fluoride (F) 570.3